Heats of reaction (computed, isolated molecules, 298.15 K, ±2 kJ/mol):

{"reaction": "COC1C=C(F)C1 + ClCl (chlorine) ⇌ FC1=CC(OCCl)C1 + Cl (hydrogen chloride)", "type": "chlorination of a saturated carbon", "heat_of_reaction_kj_per_mol": -134.1}
{"reaction": "COC1C=C(F)C1 + Br (hydrogen bromide) ⇌ COC1CC(F)C1Br", "type": "addition of hydrogen bromide to the C=C bond", "heat_of_reaction_kj_per_mol": -89.5}
{"reaction": "COC1C=C(F)C1 + O (water) ⇌ COC1CC(O)(F)C1", "type": "addition of water to the C=C bond", "heat_of_reaction_kj_per_mol": -101.8}
{"reaction": "COC1C=C(F)C1 + Cl (hydrogen chloride) ⇌ COC1CC(F)C1Cl", "type": "addition of hydrogen chloride to the C=C bond", "heat_of_reaction_kj_per_mol": -82.0}
{"reaction": "COC1C=C(F)C1 + [H][H] (hydrogen) ⇌ COC1CC(F)C1", "type": "hydrogenation of the C=C bond", "heat_of_reaction_kj_per_mol": -138.5}
{"reaction": "COC1C=C(F)C1 + Cl (hydrogen chloride) ⇌ COC1CC(F)(Cl)C1", "type": "addition of hydrogen chloride to the C=C bond", "heat_of_reaction_kj_per_mol": -88.6}
{"reaction": "COC1C=C(F)C1 + BrBr (bromine) ⇌ COC1CC(F)(Br)C1Br", "type": "addition of bromine to the C=C bond", "heat_of_reaction_kj_per_mol": -133.6}
{"reaction": "COC1C=C(F)C1 + O (water) ⇌ COC1CC(F)C1O", "type": "addition of water to the C=C bond", "heat_of_reaction_kj_per_mol": -63.1}
{"reaction": "C=CCC#N + O (water) ⇌ CC(O)CC#N", "type": "addition of water to the C=C bond", "heat_of_reaction_kj_per_mol": -57.5}
{"reaction": "C=CCC#N + O (water) ⇌ C=CCC(N)=O", "type": "addition of water to the C≡N bond", "heat_of_reaction_kj_per_mol": -69.5}
{"reaction": "C=CCC#N + Br (hydrogen bromide) ⇌ CC(Br)CC#N", "type": "addition of hydrogen bromide to the C=C bond", "heat_of_reaction_kj_per_mol": -78.3}
{"reaction": "C=CCC#N + C=CC=C (1,3-butadiene) ⇌ N#CCC1CC=CCC1", "type": "Diels-Alder reaction with 1,3-butadiene", "heat_of_reaction_kj_per_mol": -171.9}
{"reaction": "C=CCC#N + C (methane) ⇌ C#N (hydrogen cyanide) + C=CCC (1-butene)", "type": "exchange of groups with methane", "heat_of_reaction_kj_per_mol": 39.0}
{"reaction": "C=CCC#N + ClCl (chlorine) ⇌ C=CC(Cl)C#N + Cl (hydrogen chloride)", "type": "chlorination of a saturated carbon", "heat_of_reaction_kj_per_mol": -95.7}
{"reaction": "C=CCC#N + Br (hydrogen bromide) ⇌ N#CCCCBr", "type": "addition of hydrogen bromide to the C=C bond", "heat_of_reaction_kj_per_mol": -74.2}
{"reaction": "C=CCC#N + Cl (hydrogen chloride) ⇌ CC(Cl)CC#N", "type": "addition of hydrogen chloride to the C=C bond", "heat_of_reaction_kj_per_mol": -71.3}
{"reaction": "CSC1CCCCC1 (methylthiocyclohexane) + OO (hydrogen peroxide) ⇌ CS(=O)C1CCCCC1 (methylsulfinylcyclohexane) + O (water)", "type": "oxidation of the sulfur atom with hydrogen peroxide", "heat_of_reaction_kj_per_mol": -219.3}
{"reaction": "CSC1CCCCC1 (methylthiocyclohexane) + ClCl (chlorine) ⇌ ClCSC1CCCCC1 + Cl (hydrogen chloride)", "type": "chlorination of a saturated carbon", "heat_of_reaction_kj_per_mol": -117.2}
{"reaction": "CSC1CCCCC1 (methylthiocyclohexane) + ClCl (chlorine) ⇌ CSC1CCC(Cl)CC1 + Cl (hydrogen chloride)", "type": "chlorination of a saturated carbon", "heat_of_reaction_kj_per_mol": -134.4}